Bond dissociation enthalpies of OB(O)c1ccnnn1, calculated (isolated molecules, 298.15 K, ±2 kJ/mol)

| bond | radicals formed | bond dissociation enthalpy (kJ/mol) |
| --- | --- | --- |
| B-O | hydroxyl radical, [OH] + O[B]c1ccnnn1 | 607 |
| C-B | O[B]O + [c]1ccnnn1 | 451 |
| O-H | [O]B(O)c1ccnnn1 + hydrogen atom, [H] | 463 |
| C-H | OB(O)c1[c]cnnn1 + hydrogen atom, [H] | 436 |
| C-H | OB(O)c1c[c]nnn1 + hydrogen atom, [H] | 417 |